**Bond strengths of CC(C)c1nc(S(=O)(=O)Nc2cccnc2)cs1, computed (isolated molecules, 298.15 K, machine-learned potential, ±3 kJ/mol)**

bond,radicals formed,bond dissociation enthalpy (kJ/mol)
C-H,CC(C)c1nc(S(=O)(=O)Nc2cccnc2)[c]s1 + hydrogen atom ([H]),505
C-H,CC(C)c1nc(S(=O)(=O)Nc2[c]ccnc2)cs1 + hydrogen atom ([H]),480
C-H,CC(C)c1nc(S(=O)(=O)Nc2c[c]cnc2)cs1 + hydrogen atom ([H]),474
C-H,CC(C)c1nc(S(=O)(=O)Nc2cc[c]nc2)cs1 + hydrogen atom ([H]),453
C-N,CC(C)c1nc(S([NH])(=O)=O)cs1 + [c]1cccnc1,450
C-H,CC(C)c1nc(S(=O)(=O)Nc2[c]nccc2)cs1 + hydrogen atom ([H]),448
C-C,isopropyl radical (C[CH]C) + O=S(=O)(Nc1cccnc1)c1cs[c]n1,441
C-H,[CH2]C(C)c1nc(S(=O)(=O)Nc2cccnc2)cs1 + hydrogen atom ([H]),430
N-H,CC(C)c1nc(S(=O)(=O)[N]c2cccnc2)cs1 + hydrogen atom ([H]),399
C-S,CC(C)c1n[c]cs1 + O=[S](=O)Nc1cccnc1,365
C-H,C[C](C)c1nc(S(=O)(=O)Nc2cccnc2)cs1 + hydrogen atom ([H]),350
C-C,methyl radical ([CH3]) + C[CH]c1nc(S(=O)(=O)Nc2cccnc2)cs1,320
N-S,CC(C)c1nc([S](=O)=O)cs1 + [NH]c1cccnc1,272